Computed conformers of CO[C@@](O)(Cc1ccc(F)cc1)[C@H]1CO1 (gas phase, atoms numbered as in the SMILES, hydrogens last, machine-learned potential, ±0.4 kJ/mol)

| conformer | shape | relative energy (kJ/mol) |
| --- | --- | --- |
| 1 | C1-O2-C3-O4 56°; O2-C3-O4-H19 76°; O2-C3-C5-C6 -70°; C3-C5-C6-C7 80°; O2-C3-C13-C14 111° | 0.0 |
| 2 | C1-O2-C3-O4 62°; O2-C3-O4-H19 72°; O2-C3-C5-C6 66°; C3-C5-C6-C7 95°; O2-C3-C13-C14 114° | 3.4 |
| 3 | C1-O2-C3-O4 -51°; O2-C3-O4-H19 -70°; O2-C3-C5-C6 65°; C3-C5-C6-C7 107°; O2-C3-C13-C14 -2°; hydrogen bond O4-H···O15 2.29 Å | 3.7 |
| 4 | C1-O2-C3-O4 38°; O2-C3-O4-H19 72°; O2-C3-C5-C6 -71°; C3-C5-C6-C7 80°; O2-C3-C13-C14 -37° | 6.0 |
| 5 | C1-O2-C3-O4 -60°; O2-C3-O4-H19 -141°; O2-C3-C5-C6 173°; C3-C5-C6-C7 82°; O2-C3-C13-C14 74°; hydrogen bond O4-H···O15 2.02 Å | 7.6 |